Calculated tautomeric equilibria (isolated molecules, 298.15 K, ±1.2 to 3 kJ/mol):

tautomer A,tautomer B,ΔH (A to B) (kJ/mol),ΔG (A to B) (kJ/mol)
N#Cc1ccc(CC(=O)SCO)cc1,N#Cc1ccc(C=C(O)SCO)cc1,57,57
N#Cc1[nH]nc2nccnc12,N#Cc1nnc2[nH]ccnc1-2,59,59
N#Cc1[nH]nc2nccnc12,N#Cc1nnc2ncc[nH]c1-2,69,69
N#Cc1[nH]nc2nccnc12,N#Cc1n[nH]c2nccnc12,-25,-26
C=CCNC(C(=O)O)N(C)C,C=CCNC(=C(O)O)N(C)C,97,93
C#Cc1cccc2ccc(OC(C)=O)cc12,C#Cc1cccc2ccc(OC(=C)O)cc12,102,104
CS(=O)(=O)c1cccc2cc(S)[nH]c12,CS(=O)(=O)c1cccc2c1N=C(S)C2,39,40
CS(=O)(=O)c1cccc2cc(S)[nH]c12,CS(=O)(=O)c1cccc2c1NC(=S)C2,-2,0
CCC1CCC(C(C)=O)C(N(C)C)C1,CCC1CCC(=C(C)O)C(N(C)C)C1,32,37
CCC1CCC(C(C)=O)C(N(C)C)C1,C=C(O)C1CCC(CC)CC1N(C)C,40,45
CC(=O)OC=CO,C=C(O)OCC=O,82,85
CC(=O)OC=CO,C=C(O)OC=CO,108,110
CC(=O)OC=CO,CC(=O)OCC=O,-28,-27
O=C(O)C(NCc1ccccc1)OC(F)(F)F,OC(O)=C(NCc1ccccc1)OC(F)(F)F,101,102
CC(=O)CCc1cccc(S(C)(=O)=O)c1,CC(O)=CCc1cccc(S(C)(=O)=O)c1,48,48
CC(=O)CCc1cccc(S(C)(=O)=O)c1,C=C(O)CCc1cccc(S(C)(=O)=O)c1,48,50
O=NC(O)C[SiH3],ON=C(O)C[SiH3],-100,-100
O=NC(O)C[SiH3],ONC(O)=C[SiH3],-27,-26
O=NC(O)C[SiH3],O=C(C[SiH3])NO,-108,-107
CC(=O)Nc1cc(C(C)=O)cc(C(F)(F)F)n1,C=C(O)Nc1cc(C(=C)O)cc(C(F)(F)F)n1,140,145
CC(=O)Nc1cc(C(C)=O)cc(C(F)(F)F)n1,C=C(O)c1cc(NC(C)=O)nc(C(F)(F)F)c1,45,46
CC(=O)Nc1cc(C(C)=O)cc(C(F)(F)F)n1,C=C(O)Nc1cc(C(C)=O)cc(C(F)(F)F)n1,95,98
CC(=O)Nc1cc(C(C)=O)cc(C(F)(F)F)n1,CC(=O)c1cc(N=C(C)O)nc(C(F)(F)F)c1,32,35
N#Cc1ccc(CC(N=O)[N+](=O)[O-])cc1,N#Cc1ccc(CC(=NO)[N+](=O)[O-])cc1,-58,-57